**Calculated enthalpies of isomers (isolated molecules, 298.15 K)**

C9H14N3O3P (±0.7 kcal/mol):

| isomer | enthalpy above the lowest of these (kcal/mol) |
| --- | --- |
| COc1nc(CO)nc(C(N)=O)c1P(C)C | 0.0 |
| COC(=O)c1ccnn1[P@](C)CNC(C)=O | 1.2 |
| CN(c1cccc([N+](=O)[O-])c1NO)P(C)C | 106.7 |

C2H5NO3 (±0.3 kcal/mol):

| isomer | enthalpy above the lowest of these (kcal/mol) |
| --- | --- |
| O=C(O)CNO | 0.0 |
| N[C@H]1COOO1 | 92.5 |

C12H10ClNO (±0.7 kcal/mol):

| isomer | enthalpy above the lowest of these (kcal/mol) |
| --- | --- |
| N=C(Cc1ccc(Cl)cc1)c1ccco1 | 0.0 |
| C=C(Cl)CO/C=C\c1ccc(C#N)cc1 | 19.1 |
| Clc1ccc(N2C[C@H]2c2ccco2)cc1 | 24.5 |
| CC#CC[C@](O)(C#N)c1ccc(Cl)cc1 | 25.8 |

C8H16N2 (±0.2 kcal/mol):

| isomer | enthalpy above the lowest of these (kcal/mol) |
| --- | --- |
| C/N=C(/CN(C)C)C1CC1 | 0.0 |
| C/N=C(\CN(C)C)C1CC1 | 0.0 |

C5H10N2O (±0.4 kcal/mol):

| isomer | enthalpy above the lowest of these (kcal/mol) |
| --- | --- |
| NC(=O)[C@@H]1C[C@H](N)C1 | 0.0 |
| CC(=O)[C@H]1CCNN1 | 23.2 |
| N[C@H]1C[C@@H]2NCO[C@H]12 | 27.2 |
| C1C[C@H]2ONC[C@H]2N1 | 42.4 |

C11H14O2 (±0.2 kcal/mol):

| isomer | enthalpy above the lowest of these (kcal/mol) |
| --- | --- |
| COC/C(O)=C/c1ccc(C)cc1 | 0.0 |
| COC/C(O)=C\c1ccc(C)cc1 | 2.0 |

C3H4BrNS (±0.3 kcal/mol):

| isomer | enthalpy above the lowest of these (kcal/mol) |
| --- | --- |
| N#C[C@H](Br)CS | 0.0 |
| N#CCSCBr | 1.0 |

C8H10BN3O3 (±0.2 kcal/mol):

| isomer | enthalpy above the lowest of these (kcal/mol) |
| --- | --- |
| N#C[C@H]1CNC[C@H](B(O)O)c2oncc21 | 0.0 |
| N#C[C@H]1CNC[C@@H](B(O)O)c2oncc21 | 1.0 |